Bond lengths and angles of COC(=O)[C@@]12S[C@@](N)(Cc3ccc[nH]3)O[C@H]1SC[C@@H]2N (computed, isolated molecules, atoms numbered as in the SMILES, hydrogens last)

bond: length (Å)
- C1-O2: 1.433
- O2-C3: 1.331
- C3=O4: 1.207
- C3-C5: 1.532
- C5-S6: 1.809
- S6-C7: 1.881
- C7-N8: 1.432
- C7-C9: 1.526
- C9-C10: 1.491
- C10:C11: 1.377
- C11:C12: 1.423
- C12:C13: 1.373
- C13:N14: 1.368
- C7-O15: 1.432
- O15-C16: 1.395
- C16-S17: 1.804
- S17-C18: 1.848
- C18-C19: 1.554
- C19-N20: 1.457
- C16-C5: 1.529
- C19-C5: 1.532
- N14:C10: 1.370

angle: value (degrees)
- C1-O2-C3: 114.3
- O2-C3-O4: 123.5
- O2-C3-C5: 113.3
- O4-C3-C5: 123.2
- C3-C5-S6: 110.2
- C3-C5-C16: 114.1
- C3-C5-C19: 107.9
- S6-C5-C16: 100.5
- S6-C5-C19: 121.8
- C16-C5-C19: 102.2
- C5-S6-C7: 91.4
- S6-C7-N8: 108.1
- S6-C7-C9: 111.1
- S6-C7-O15: 106.0